**Bond dissociation enthalpies, calculated (gas phase, 298.15 K, ±0.5 kcal/mol)**

**COCC(CCF)C(C)C**

bond  radicals formed                            bond dissociation enthalpy (kcal/mol)
C-F   [CH2]CC(COC)C(C)C + [F] (fluorine atom)    112.8
C-H   [CH2]C(C)C(CCF)COC + [H] (hydrogen atom)   100.9
C-H   COCC(C[CH]F)C(C)C + [H] (hydrogen atom)    98.8
C-H   COCC([CH]CF)C(C)C + [H] (hydrogen atom)    98.7
C-H   COC[C](CCF)C(C)C + [H] (hydrogen atom)     97.0
C-H   COCC(CCF)[C](C)C + [H] (hydrogen atom)     95.9
C-H   [CH2]OCC(CCF)C(C)C + [H] (hydrogen atom)   95.8
C-H   CO[CH]C(CCF)C(C)C + [H] (hydrogen atom)    94.1
C-C   [CH2]C(COC)C(C)C + [CH2]F                  91.0
C-C   COC[CH]C(C)C + [CH2]CF                     88.2
C-C   C[CH]C(CCF)COC + [CH3] (methyl radical)    86.7
C-C   COC[CH]CCF + C[CH]C (isopropyl radical)    85.3
C-O   C[O] (methoxy radical) + [CH2]C(CCF)C(C)C  85.0
C-C   [CH2]OC + CC(C)[CH]CCF                     84.0
C-O   [CH3] (methyl radical) + CC(C)C(C[O])CCF   83.2

**COCC(CCN(C)C)S(C)(=O)=O**

bond  radicals formed                                     bond dissociation enthalpy (kcal/mol)
C-H   [CH2]S(=O)(=O)C(CCN(C)C)COC + [H] (hydrogen atom)   104.7
C-H   COCC([CH]CN(C)C)S(C)(=O)=O + [H] (hydrogen atom)    98.8
C-H   COC[C](CCN(C)C)S(C)(=O)=O + [H] (hydrogen atom)     97.0
C-H   [CH2]OCC(CCN(C)C)S(C)(=O)=O + [H] (hydrogen atom)   96.7
C-H   [CH2]N(C)CCC(COC)S(C)(=O)=O + [H] (hydrogen atom)   95.4
C-H   CO[CH]C(CCN(C)C)S(C)(=O)=O + [H] (hydrogen atom)    93.1
C-C   COC[CH]S(C)(=O)=O + [CH2]CN(C)C                     92.5
C-H   COCC(C[CH]N(C)C)S(C)(=O)=O + [H] (hydrogen atom)    91.4
C-C   [CH2]OC + CN(C)CC[CH]S(C)(=O)=O                     86.7
C-O   C[O] (methoxy radical) + [CH2]C(CCN(C)C)S(C)(=O)=O  84.9
C-O   [CH3] (methyl radical) + CN(C)CCC(C[O])S(C)(=O)=O   83.8
C-C   [CH2]C(COC)S(C)(=O)=O + [CH2]N(C)C                  80.9
C-N   [CH2]CC(COC)S(C)(=O)=O + C[N]C                      80.3
C-N   C[N]CCC(COC)S(C)(=O)=O + [CH3] (methyl radical)     79.6
C-S   COC[CH]CCN(C)C + C[S](=O)=O                         73.4
C-S   COCC(CCN(C)C)[S](=O)=O + [CH3] (methyl radical)     70.7

**COCC(CCO)C(C)=O**

bond  radicals formed                               bond dissociation enthalpy (kcal/mol)
O-H   COCC(CC[O])C(C)=O + [H] (hydrogen atom)       106.1
C-H   COCC([CH]CO)C(C)=O + [H] (hydrogen atom)      99.4
C-H   [CH2]OCC(CCO)C(C)=O + [H] (hydrogen atom)     96.8
C-H   [CH2]C(=O)C(CCO)COC + [H] (hydrogen atom)     96.6
C-O   [CH2]CC(COC)C(C)=O + [OH] (hydroxyl radical)  96.0
C-H   CO[CH]C(CCO)C(C)=O + [H] (hydrogen atom)      95.1
C-H   COCC(C[CH]O)C(C)=O + [H] (hydrogen atom)      93.0
C-H   COC[C](CCO)C(C)=O + [H] (hydrogen atom)       91.6
C-C   [CH2]C(COC)C(C)=O + [CH2]O                    88.5
C-O   C[O] (methoxy radical) + [CH2]C(CCO)C(C)=O    86.5
C-C   COCC([C]=O)CCO + [CH3] (methyl radical)       85.5
C-O   [CH3] (methyl radical) + CC(=O)C(C[O])CCO     84.6
C-C   COC[CH]C(C)=O + [CH2]CO                       84.1
C-C   COC[CH]CCO + C[C]=O (acetyl radical)          81.9
C-C   [CH2]OC + CC(=O)[CH]CCO                       78.3

**COCC(CCS(C)(=O)=O)C(=O)OC**

bond  radicals formed                                       bond dissociation enthalpy (kcal/mol)
C-H   [CH2]S(=O)(=O)CCC(COC)C(=O)OC + [H] (hydrogen atom)   104.3
C-O   COCC([C]=O)CCS(C)(=O)=O + C[O] (methoxy radical)      100.5
C-H   [CH2]OC(=O)C(CCS(C)(=O)=O)COC + [H] (hydrogen atom)   100.1
C-H   COCC(C[CH]S(C)(=O)=O)C(=O)OC + [H] (hydrogen atom)    99.5
C-H   COCC([CH]CS(C)(=O)=O)C(=O)OC + [H] (hydrogen atom)    98.4
C-H   [CH2]OCC(CCS(C)(=O)=O)C(=O)OC + [H] (hydrogen atom)   96.6
C-H   CO[CH]C(CCS(C)(=O)=O)C(=O)OC + [H] (hydrogen atom)    94.6
C-C   [CH2]C(COC)C(=O)OC + [CH2]S(C)(=O)=O                  94.0
C-C   COC[CH]CCS(C)(=O)=O + CO[C]=O                         92.9
C-H   COC[C](CCS(C)(=O)=O)C(=O)OC + [H] (hydrogen atom)     89.3
C-O   COCC(CCS(C)(=O)=O)C([O])=O + [CH3] (methyl radical)   88.0
C-O   C[O] (methoxy radical) + [CH2]C(CCS(C)(=O)=O)C(=O)OC  85.8
C-O   [CH3] (methyl radical) + COC(=O)C(C[O])CCS(C)(=O)=O   84.6
C-C   COC[CH]C(=O)OC + [CH2]CS(C)(=O)=O                     83.9
C-C   [CH2]OC + COC(=O)[CH]CCS(C)(=O)=O                     80.5
C-S   [CH2]CC(COC)C(=O)OC + C[S](=O)=O                      72.9
C-S   COCC(CC[S](=O)=O)C(=O)OC + [CH3] (methyl radical)     71.4

**COCC(CO)CCN**

bond  radicals formed                           bond dissociation enthalpy (kcal/mol)
O-H   COCC(C[O])CCN + [H] (hydrogen atom)       107.8
N-H   COCC(CO)CC[NH] + [H] (hydrogen atom)      100.5
C-H   COCC([CH]CN)CO + [H] (hydrogen atom)      99.3
C-O   [CH2]C(CCN)COC + [OH] (hydroxyl radical)  97.8
C-H   COC[C](CO)CCN + [H] (hydrogen atom)       96.5
C-H   [CH2]OCC(CO)CCN + [H] (hydrogen atom)     96.0
C-H   CO[CH]C(CO)CCN + [H] (hydrogen atom)      95.2
C-H   COCC([CH]O)CCN + [H] (hydrogen atom)      93.4
C-H   COCC(CO)C[CH]N + [H] (hydrogen atom)      92.9
C-C   COC[CH]CO + [CH2]CN                       91.5
C-C   COC[CH]CCN + [CH2]O                       88.6
C-N   [CH2]CC(CO)COC + [NH2] (amino radical)    86.9
C-O   C[O] (methoxy radical) + [CH2]C(CO)CCN    86.3
C-C   [CH2]OC + NCC[CH]CO                       86.2
C-C   [CH2]C(CO)COC + [CH2]N                    83.4
C-O   [CH3] (methyl radical) + NCCC(C[O])CO     83.1

**COCCC(CC(=O)O)C(=O)O**

bond  radicals formed                                  bond dissociation enthalpy (kcal/mol)
C-O   COCCC(C[C]=O)C(=O)O + [OH] (hydroxyl radical)    109.8
O-H   COCCC(CC([O])=O)C(=O)O + [H] (hydrogen atom)     109.8
O-H   COCCC(CC(=O)O)C([O])=O + [H] (hydrogen atom)     109.4
C-O   COCCC([C]=O)CC(=O)O + [OH] (hydroxyl radical)    109.2
C-H   COC[CH]C(CC(=O)O)C(=O)O + [H] (hydrogen atom)    99.8
C-H   [CH2]OCCC(CC(=O)O)C(=O)O + [H] (hydrogen atom)   97.3
C-H   COCCC([CH]C(=O)O)C(=O)O + [H] (hydrogen atom)    95.4
C-H   CO[CH]CC(CC(=O)O)C(=O)O + [H] (hydrogen atom)    94.3
C-C   [CH2]C(CCOC)C(=O)O + O=[C]O                      92.7
C-H   COCC[C](CC(=O)O)C(=O)O + [H] (hydrogen atom)     90.9
C-C   COCC[CH]CC(=O)O + O=[C]O                         90.3
C-C   [CH2]OC + [CH2]C(CC(=O)O)C(=O)O                  88.0
C-O   C[O] (methoxy radical) + [CH2]CC(CC(=O)O)C(=O)O  85.2
C-O   [CH3] (methyl radical) + [O]CCC(CC(=O)O)C(=O)O   84.5
C-C   [CH2]COC + O=C(O)[CH]CC(=O)O                     84.0
C-C   COCC[CH]C(=O)O + [CH2]C(=O)O                     78.7